Electron affinities of radicals (calculated, gas phase, 298.15 K, machine-learned potential, ±0.4 kcal/mol)

radical: anion | electron affinity (kcal/mol)
C=NC[NH]: C=NC[NH-] | 22.8
CC[C](O)C#N: CC[C-](O)C#N | 24.2
C#CCCC([NH])O: C#CCCC([NH-])O | 38.0
CS[C](O)C(=O)OCF: CS[C-](O)C(=O)OCF | 41.1
O=C(OCCO)[C](O)F: O=C(OCCO)[C-](O)F | 41.7
N#C[CH]C1=CC1: N#C[CH-]C1=CC1 | 45.7
Cc1ccc(CC[O])o1: Cc1ccc(CC[O-])o1 | 46.5
CN(C)C=C=C[S]: CN(C)C=C=C[S-] | 51.6
C#CCCC(N)[O]: C#CCCC(N)[O-] | 55.3
[O]c1cccc(F)c1: [O-]c1cccc(F)c1 | 58.6
CCc1ncc([O])cn1: CCc1ncc([O-])cn1 | 63.5
C=C(C)C([O])C=CC=O: C=C(C)C([O-])C=CC=O | 63.9
CCC([O])C#N: CCC([O-])C#N | 65.8
[C]#CCCC=N: [C-]#CCCC=N | 70.6
[C]#CCCC(N)O: [C-]#CCCC(N)O | 78.3
[O]C(F)C(=O)OCCO: O=C(OCCO)C([O-])F | 83.8